**Tautomeric equilibria (computed, isolated molecules, 298.15 K, from a machine-learned potential, ±0.02 eV)**

tautomer A: tautomer B; ΔH (A to B) (eV); ΔG (A to B) (eV); B at equilibrium (%)
C=CC(C#CC)OC(=O)CCN: C=CC(C#CC)OC(O)=CCN; 0.990; 1.009; <1